# Proton affinities, computed (gas phase, 298.15 K, machine-learned potential, ±0.5 kcal/mol)

## C=CCC(N)CN

| ion formed | atom | proton affinity (kcal/mol) |
| --- | --- | --- |
| C=CCC([NH3+])CN | N | 231.2 |
| C=CCC(N)C[NH3+] | N | 229.5 |

## C=CCC(N)C[N+](=O)[O-]

| ion formed | atom | proton affinity (kcal/mol) |
| --- | --- | --- |
| C=CCC([NH3+])C[N+](=O)[O-] | N | 218.4 |

## CC(=O)CC(N)CBr

| ion formed | atom | proton affinity (kcal/mol) |
| --- | --- | --- |
| CC(=O)CC([NH3+])CBr | N | 224.9 |

## CC(=O)CC(N)CC#N

| ion formed | atom | proton affinity (kcal/mol) |
| --- | --- | --- |
| CC(=O)CC([NH3+])CC#N | N | 219.3 |
| CC(=O)CC(N)CC#[NH+] | N | 193.3 |

## CC(=O)CC(N)CCl

| ion formed | atom | proton affinity (kcal/mol) |
| --- | --- | --- |
| CC(=O)CC([NH3+])CCl | N | 224.3 |

## CC(=O)NCC(N)CS

| ion formed | atom | proton affinity (kcal/mol) |
| --- | --- | --- |
| CC(=O)NCC([NH3+])CS | N | 231.7 |